Conformers, computed (isolated molecules, atoms numbered as in the SMILES, hydrogens last, machine-learned potential, ±0.1 kcal/mol)

C[Si](C)(C)[C@@H]1C(=O)NC(=O)[C@@H]1C=O

| conformer | shape | energy above the lowest (kcal/mol) |
| --- | --- | --- |
| 1 | C1-Si2-C5-C6 -75°; C9-C11-C12-O13 -115° | 0.00 |
| 2 | C1-Si2-C5-C6 -33°; C9-C11-C12-O13 -149° | 0.54 |

C[Si](C)(C)[C@@H]1C(=O)NC(=O)[C@H]1CC(=O)O

| conformer | shape | energy above the lowest (kcal/mol) |
| --- | --- | --- |
| 1 | C1-Si2-C5-C6 172°; C9-C11-C12-C13 60°; C11-C12-C13-O14 -7°; C12-C13-O15-H30 178° | 0.00 |
| 2 | C1-Si2-C5-C6 174°; C9-C11-C12-C13 -177°; C11-C12-C13-O14 -92°; C12-C13-O15-H30 -177° | 0.60 |
| 3 | C1-Si2-C5-C6 53°; C9-C11-C12-C13 74°; C11-C12-C13-O14 135°; C12-C13-O15-H30 -179° | 1.43 |
| 4 | C1-Si2-C5-C6 170°; C9-C11-C12-C13 -75°; C11-C12-C13-O14 -39°; C12-C13-O15-H30 179° | 1.65 |
| 5 | C1-Si2-C5-C6 172°; C9-C11-C12-C13 -63°; C11-C12-C13-O14 136°; C12-C13-O15-H30 180° | 2.35 |